**Bond dissociation enthalpies, calculated (gas phase, 298.15 K, from a machine-learned potential, ±0.02 eV)**

Fc1ccc2ccc(Cc3ccccc3)nc2c1:

bond,radicals formed,bond dissociation enthalpy (eV)
C-H,Fc1ccc2ccc([CH]c3ccccc3)nc2c1 + hydrogen atom ([H]),3.544
C-C,Fc1ccc2cc[c]nc2c1 + benzyl radical ([CH2]c1ccccc1),3.775
C-C,[CH2]c1ccc2ccc(F)cc2n1 + phenyl radical ([c]1ccccc1),3.992
C-H,Fc1ccc2[c]cc(Cc3ccccc3)nc2c1 + hydrogen atom ([H]),4.873
C-H,Fc1ccc2ccc(Cc3[c]cccc3)nc2c1 + hydrogen atom ([H]),4.879
C-H,Fc1ccc2ccc(Cc3c[c]ccc3)nc2c1 + hydrogen atom ([H]),4.879
C-H,Fc1ccc2ccc(Cc3cc[c]cc3)nc2c1 + hydrogen atom ([H]),4.895
C-H,Fc1c[c]c2ccc(Cc3ccccc3)nc2c1 + hydrogen atom ([H]),4.909
C-H,Fc1ccc2c[c]c(Cc3ccccc3)nc2c1 + hydrogen atom ([H]),4.917
C-H,Fc1[c]cc2ccc(Cc3ccccc3)nc2c1 + hydrogen atom ([H]),5.004
C-H,Fc1[c]c2nc(Cc3ccccc3)ccc2cc1 + hydrogen atom ([H]),5.096
C-F,fluorine atom ([F]) + [c]1ccc2ccc(Cc3ccccc3)nc2c1,5.484

Fc1ccc2ccc(Cl)cc2n1:

bond,radicals formed,bond dissociation enthalpy (eV)
C-Cl,Fc1ccc2cc[c]cc2n1 + chlorine atom ([Cl]),4.192
C-H,Fc1ccc2[c]cc(Cl)cc2n1 + hydrogen atom ([H]),4.914
C-H,Fc1c[c]c2ccc(Cl)cc2n1 + hydrogen atom ([H]),4.921
C-H,Fc1ccc2c[c]c(Cl)cc2n1 + hydrogen atom ([H]),4.988
C-H,Fc1[c]cc2ccc(Cl)cc2n1 + hydrogen atom ([H]),4.998
C-H,Fc1ccc2ccc(Cl)[c]c2n1 + hydrogen atom ([H]),5.073
C-F,fluorine atom ([F]) + Clc1ccc2cc[c]nc2c1,5.463

Fc1ccc2ccc(S)cc2n1:

bond,radicals formed,bond dissociation enthalpy (eV)
S-H,Fc1ccc2ccc([S])cc2n1 + hydrogen atom ([H]),3.539
C-S,Fc1ccc2cc[c]cc2n1 + sulfanyl radical ([SH]),3.826
C-H,Fc1ccc2[c]cc(S)cc2n1 + hydrogen atom ([H]),4.906
C-H,Fc1c[c]c2ccc(S)cc2n1 + hydrogen atom ([H]),4.917
C-H,Fc1ccc2c[c]c(S)cc2n1 + hydrogen atom ([H]),4.928
C-H,Fc1[c]cc2ccc(S)cc2n1 + hydrogen atom ([H]),4.998
C-H,Fc1ccc2ccc(S)[c]c2n1 + hydrogen atom ([H]),5.002
C-F,fluorine atom ([F]) + Sc1ccc2cc[c]nc2c1,5.466